**Vibrations (computed, gas phase, harmonic)**

C=CCC(=C)/C=C/B(O)O, C7H11BO2:

Frequencies (harmonic, cm-1): 38, 64, 74, 111, 121, 175, 206, 260, 326, 388, 447, 496, 511, 522, 540, 575, 628, 676, 723, 850, 863, 880, 927, 930, 940, 950, 1006, 1017, 1021, 1024, 1035, 1131, 1226, 1243, 1308, 1323, 1339, 1363, 1378, 1426, 1449, 1457, 1486, 1645, 1677, 1692, 3034, 3080, 3138, 3140, 3144, 3150, 3152, 3234, 3236, 3862, 3895
Zero-point energy: 452 kJ/mol
Entropy at 298.15 K (vibrations below 60 cm^-1 counted as 60): 440.4 J/(mol K)
Rotational constants (GHz): 1.805, 0.727, 0.541

C=CCC(=C)/C=C\B(O)O, C7H11BO2:

Frequencies (harmonic, cm-1): 30, 45, 64, 97, 167, 178, 232, 284, 346, 408, 415, 461, 494, 576, 610, 640, 667, 700, 753, 768, 808, 886, 935, 938, 942, 956, 994, 1022, 1027, 1036, 1069, 1113, 1207, 1231, 1281, 1312, 1326, 1330, 1428, 1442, 1457, 1466, 1481, 1663, 1680, 1693, 3017, 3090, 3110, 3142, 3143, 3147, 3157, 3235, 3237, 3808, 3855
Zero-point energy: 452 kJ/mol
Entropy at 298.15 K (vibrations below 60 cm^-1 counted as 60): 436.2 J/(mol K)
Rotational constants (GHz): 1.943, 0.783, 0.704

C=CCC(=C)/C=C\C(F)F, C8H10F2:

Frequencies (harmonic, cm-1): 35, 66, 71, 86, 154, 201, 212, 338, 369, 401, 440, 456, 564, 606, 630, 723, 753, 801, 852, 922, 942, 945, 960, 995, 1009, 1023, 1070, 1102, 1122, 1144, 1228, 1244, 1290, 1313, 1326, 1368, 1388, 1452, 1457, 1472, 1487, 1675, 1692, 1699, 3035, 3086, 3124, 3142, 3147, 3154, 3158, 3193, 3238, 3242
Zero-point energy: 422 kJ/mol
Entropy at 298.15 K (vibrations below 60 cm^-1 counted as 60): 430.3 J/(mol K)
Rotational constants (GHz): 2.926, 0.581, 0.528

C=CCC(=C)/C=C\C(N)=O, C8H11NO:

Frequencies (harmonic, cm-1): 51, 66, 89, 117, 188, 194, 261, 306, 356, 367, 416, 467, 500, 542, 581, 626, 683, 741, 780, 792, 823, 904, 928, 940, 951, 957, 1001, 1012, 1026, 1104, 1138, 1229, 1263, 1316, 1320, 1331, 1359, 1429, 1455, 1472, 1489, 1626, 1647, 1683, 1690, 1753, 3041, 3121, 3137, 3139, 3144, 3146, 3163, 3234, 3236, 3597, 3730
Zero-point energy: 459 kJ/mol
Entropy at 298.15 K (vibrations below 60 cm^-1 counted as 60): 426.1 J/(mol K)
Rotational constants (GHz): 1.811, 1.097, 0.820

C=CCC(=C)/C=C\CCO, C9H14O:

Frequencies (harmonic, cm-1): 40, 56, 70, 130, 135, 188, 214, 270, 314, 375, 413, 420, 437, 492, 588, 650, 671, 704, 806, 814, 870, 912, 918, 932, 938, 962, 990, 1011, 1020, 1025, 1086, 1102, 1133, 1198, 1233, 1243, 1294, 1315, 1332, 1349, 1361, 1385, 1421, 1428, 1458, 1471, 1489, 1513, 1519, 1644, 1687, 1690, 3011, 3048, 3052, 3094, 3108, 3126, 3142, 3145, 3147, 3154, 3158, 3236, 3237, 3798
Zero-point energy: 551 kJ/mol
Entropy at 298.15 K (vibrations below 60 cm^-1 counted as 60): 438.7 J/(mol K)
Rotational constants (GHz): 1.654, 0.860, 0.723

C=CCC(=C)/C=C\N(C)C, C9H15N:

Frequencies (harmonic, cm-1): 27, 69, 74, 94, 144, 189, 208, 219, 288, 306, 320, 374, 399, 450, 459, 590, 668, 700, 743, 785, 811, 886, 909, 929, 939, 944, 954, 996, 1018, 1068, 1080, 1124, 1128, 1177, 1218, 1252, 1274, 1310, 1325, 1338, 1358, 1419, 1446, 1451, 1456, 1473, 1485, 1497, 1506, 1509, 1524, 1649, 1688, 1699, 2963, 2974, 3044, 3079, 3085, 3112, 3117, 3134, 3139, 3141, 3147, 3150, 3175, 3231, 3235
Zero-point energy: 578 kJ/mol
Entropy at 298.15 K (vibrations below 60 cm^-1 counted as 60): 447.6 J/(mol K)
Rotational constants (GHz): 1.618, 1.037, 0.785